Computed electron affinities of radicals (gas phase, 298.15 K, from a machine-learned potential, ±0.5 kcal/mol)

radical,anion,electron affinity (kcal/mol)
O=C([C](F)F)C1CC1,O=C([C-](F)F)C1CC1,40.4
O=C([C]1CC1)C(F)F,O=C([C-]1CC1)C(F)F,49.8
O=C([C]1CC1)C1CO1,O=C([C-]1CC1)C1CO1,43.2
O=C([C]1CO1)C1CC1,O=C([C-]1CO1)C1CC1,34.4
O=C([CH]CO)C1CC1,O=C([CH-]CO)C1CC1,49.5
[O]CCC(=O)C1CC1,O=C(CC[O-])C1CC1,52.6
O=C(CCO)[C]1CC1,O=C(CCO)[C-]1CC1,49.4
O=C([CH]Cl)C1CC1,O=C([CH-]Cl)C1CC1,45.9
O=C(CCl)[C]1CC1,O=C(CCl)[C-]1CC1,47.5
O=C([CH]F)C1CC1,O=C([CH-]F)C1CC1,40.6
O=C(CF)[C]1CC1,O=C(CF)[C-]1CC1,44.7
O=C([SiH3])[C]1CC1,O=C([SiH3])[C-]1CC1,54.6